Geometry and vibrations of O=C(Nc1nnns1)N[C@H]1CC[C@H]2SCCC[C@@H]2SC1, C11H17N5OS3 (calculated, isolated molecules, Å, at the energy minimum)

37
O=C(Nc1nnns1)N[C@H]1CC[C@H]2SCCC[C@@H]2SC1 C11H17N5OS3
O -0.719 4.415 0.867
C -1.156 3.323 0.548
N -2.196 3.217 -0.359
C -2.771 4.323 -0.924
N -3.749 4.198 -1.787
N -4.161 5.418 -2.217
N -3.545 6.419 -1.723
S -2.348 5.945 -0.634
N -0.691 2.151 1.050
C -1.062 0.804 0.635
C -0.453 0.407 -0.713
C 1.019 -0.018 -0.670
C 1.235 -1.530 -0.561
S 2.979 -1.817 -1.000
C 2.994 -3.619 -0.907
C 2.539 -4.120 0.452
C 1.117 -3.681 0.780
C 0.936 -2.162 0.796
S -0.767 -1.880 1.381
C -0.683 -0.127 1.783
H -2.570 2.331 -0.653
H 0.107 2.271 1.650
H -2.151 0.768 0.545
H -0.558 1.261 -1.385
H -1.048 -0.401 -1.138
H 1.498 0.305 -1.595
H 1.556 0.492 0.136
H 0.616 -2.024 -1.317
H 4.020 -3.916 -1.118
H 2.359 -4.018 -1.700
H 2.585 -5.211 0.468
H 3.224 -3.751 1.218
H 0.827 -4.076 1.754
H 0.425 -4.106 0.046
H 1.604 -1.724 1.544
H -1.346 0.046 2.629
H 0.334 0.084 2.120

Vibrational wavenumbers, cm⁻¹: 18, 26, 35, 73, 83, 94, 106, 136, 145, 194, 213, 225, 266, 287, 312, 312, 322, 326, 354, 362, 372, 411, 427, 454, 476, 505, 517, 578, 590, 591, 659, 664, 702, 718, 736, 761, 775, 789, 807, 821, 845, 872, 882, 916, 929, 938, 956, 998, 1001, 1040, 1054, 1074, 1086, 1096, 1116, 1134, 1143, 1170, 1193, 1196, 1222, 1228, 1262, 1268, 1279, 1292, 1299, 1318, 1324, 1329, 1353, 1364, 1375, 1380, 1386, 1389, 1390, 1408, 1464, 1471, 1472, 1486, 1487, 1492, 1497, 1500, 1566, 1760, 3017, 3019, 3027, 3030, 3034, 3037, 3040, 3042, 3048, 3081, 3081, 3089, 3092, 3110, 3111, 3628, 3640
Zero-point energy: 772.0 kJ/mol
Entropy at 298.15 K (vibrations below 60 cm^-1 counted as 60): 590.5 J/(mol K)
Rotational constants (GHz): 0.730, 0.094, 0.091